Calculated tautomers (isolated molecules, 298.15 K, ±0.5 kcal/mol):

tautomer A,tautomer B,ΔH (A to B) (kcal/mol),ΔG (A to B) (kcal/mol),B at equilibrium (%)
CC(O)=NC1CCCC1C(F)(F)F,CC(=O)NC1CCCC1C(F)(F)F,-11.8,-11.8,>99
C=C(O)NC1CCCC1C(F)(F)F,CC(=O)NC1CCCC1C(F)(F)F,-25.1,-25.7,>99
N=c1ncnc[nH]1,Nc1ncncn1,-16.1,-16.1,>99
N=c1nc[nH]cn1,Nc1ncncn1,-23.5,-23.0,>99
O=C(O)C1C=C(Br)N=N1,O=C(O)c1cc(Br)[nH]n1,-30.7,-30.4,>99
OC(O)=C1C=C(Br)N=N1,O=C(O)c1cc(Br)[nH]n1,-28.5,-28.7,>99
O=C(O)c1cc(Br)n[nH]1,O=C(O)c1cc(Br)[nH]n1,2.3,2.4,2
CSN1CC(=C(C)O)CC1=O,CSN1CC(C(C)=O)CC1=O,-9.2,-9.0,>99
C=C(O)C1C=C(O)N(SC)C1,CSN1CC(C(C)=O)CC1=O,-32.7,-33.7,>99
C=C(O)C1CC(=O)N(SC)C1,CSN1CC(C(C)=O)CC1=O,-10.5,-11.1,>99
CSN1CC(=C(C)O)C=C1O,CSN1CC(C(C)=O)CC1=O,-29.6,-29.7,>99